Bonds broken and formed, computed (gas phase, 298.15 K, bond dissociation enthalpies in kcal/mol, from a machine-learned potential, ±0.5 kcal/mol)

CN(C)CNC[N+](=O)[O-] + CCl -> C + CN(CCl)CNC[N+](=O)[O-]: ΔH -9.8 kcal/mol
  broken: H-C in CN(C)CNC[N+](=O)[O-] 93.0, C-Cl in CCl 83.6
  formed: H-C in C 104.7, C-Cl in CN(CCl)CNC[N+](=O)[O-] 81.7

CCC(C)(C)c1ccccc1 + CCl -> Cc1ccccc1 + CCC(C)(C)Cl: ΔH -6.5 kcal/mol
  broken: C-C in CCC(C)(C)c1ccccc1 98.6, C-Cl in CCl 83.6
  formed: C-C in Cc1ccccc1 103.0, C-Cl in CCC(C)(C)Cl 85.7

COC(Cl)Cl + Cl -> COC(Cl)(Cl)Cl + [H][H]: ΔH 21.4 kcal/mol
  broken: C-H in COC(Cl)Cl 96.2, Cl-H in Cl 103.0
  formed: C-Cl in COC(Cl)(Cl)Cl 73.7, H-H in [H][H] 104.1